## Conformers of O/N=C\n1cc(CF)cc1COC(F)(F)F (calculated, isolated molecules, atoms numbered as in the SMILES, hydrogens last, machine-learned potential, ±0.004 eV)

conformer	shape	relative energy (eV)
1	H17-O1-N2-C3 -179°; N2-C3-N4-C5 -11°; C5-C6-C7-F8 109°; C9-C10-C11-O12 -112°; C10-C11-O12-C13 -174°	0.000
2	H17-O1-N2-C3 -180°; N2-C3-N4-C5 -11°; C5-C6-C7-F8 -112°; C9-C10-C11-O12 -113°; C10-C11-O12-C13 -172°	0.007
3	H17-O1-N2-C3 -179°; N2-C3-N4-C5 -13°; C5-C6-C7-F8 -111°; C9-C10-C11-O12 -112°; C10-C11-O12-C13 -178°	0.007
4	H17-O1-N2-C3 178°; N2-C3-N4-C5 18°; C5-C6-C7-F8 -108°; C9-C10-C11-O12 117°; C10-C11-O12-C13 -89°	0.027
5	H17-O1-N2-C3 -179°; N2-C3-N4-C5 -15°; C5-C6-C7-F8 -112°; C9-C10-C11-O12 -118°; C10-C11-O12-C13 62°	0.027